Computed conformers (gas phase, atoms numbered as in the SMILES, hydrogens last, machine-learned potential, ±0.4 kJ/mol)

C1CC(/N=N/[C@@H]2CC[C@@H]3CC[C@@H]32)CCS1:

conformer: shape | relative energy (kJ/mol)
1: C2-C3-N4-N5 -118°; N4-N5-C6-C7 -121°; N4 on C3 equatorial | 0.0
2: C2-C3-N4-N5 -106°; N4-N5-C6-C7 -110°; N4 on C3 equatorial | 0.6
3: C2-C3-N4-N5 -114°; N4-N5-C6-C7 2°; N4 on C3 equatorial | 3.4
4: C2-C3-N4-N5 2°; N4-N5-C6-C7 -126°; N4 on C3 equatorial | 4.2
5: C2-C3-N4-N5 -104°; N4-N5-C6-C7 -117° | 18.4

C1CC(/N=N/[C@@H]2CC[C@@H]3CC[C@H]32)CCS1:

1: C2-C3-N4-N5 120°; N4-N5-C6-C7 -121°; N4 on C3 equatorial | 0.0
2: C2-C3-N4-N5 -121°; N4-N5-C6-C7 -123°; N4 on C3 equatorial | 0.0
3: C2-C3-N4-N5 -113°; N4-N5-C6-C7 35°; N4 on C3 equatorial | 7.9
4: C2-C3-N4-N5 115°; N4-N5-C6-C7 7°; N4 on C3 equatorial | 13.9

C1CC(/N=N/[C@@H]2CC[C@H]3CC[C@@H]32)CCS1:

1: C2-C3-N4-N5 -118°; N4-N5-C6-C7 -120°; N4 on C3 equatorial | 0.0
2: C2-C3-N4-N5 -116°; N4-N5-C6-C7 -119°; N4 on C3 axial | 2.8
3: C2-C3-N4-N5 -125°; N4-N5-C6-C7 -125°; N4 on C3 axial | 2.9
4: C2-C3-N4-N5 -113°; N4-N5-C6-C7 16°; N4 on C3 equatorial | 3.2
5: C2-C3-N4-N5 118°; N4-N5-C6-C7 -122°; N4 on C3 equatorial | 3.9

COC(=O)n1c(CCO)nc(S(N)(=O)=O)c1NC(=O)CC(C)C:

1: C1-O2-C3-O4 -13°; O2-C3-N5-C6 139°; N5-C6-C7-C8 -167°; C6-C7-C8-O9 -64°; C7-C8-O9-H31 65°; hydrogen bond O9-H···N10 2.12 Å; hydrogen bond N17-H···O15 2.04 Å | 0.0
2: C1-O2-C3-O4 -14°; O2-C3-N5-C6 135°; N5-C6-C7-C8 92°; C6-C7-C8-O9 -53°; C7-C8-O9-H31 -42°; hydrogen bond O9-H···O4 2.01 Å; hydrogen bond N17-H···O15 2.02 Å | 6.1
3: C1-O2-C3-O4 11°; O2-C3-N5-C6 -136°; N5-C6-C7-C8 81°; C6-C7-C8-O9 -62°; C7-C8-O9-H31 -59°; hydrogen bond N17-H···O15 2.02 Å | 7.3
4: C1-O2-C3-O4 -3°; O2-C3-N5-C6 -22°; N5-C6-C7-C8 -74°; C6-C7-C8-O9 175°; C7-C8-O9-H31 169°; hydrogen bond N13-H···O19 2.02 Å; hydrogen bond N17-H···O4 2.16 Å | 9.6

CC(C)[C@@H]1CCC(=O)[C@@H](C2CC2)C1:

1: C1-C2-C4-C5 -168°; C7-C9-C10-C11 -77° | 0.0
2: C1-C2-C4-C5 -56°; C7-C9-C10-C11 -89° | 10.7
3: C1-C2-C4-C5 -176°; C7-C9-C10-C11 -157° | 11.0
4: C1-C2-C4-C5 -56°; C7-C9-C10-C11 112° | 11.3
5: C1-C2-C4-C5 68°; C7-C9-C10-C11 -86° | 11.6

C=CC[C@@H](OC(C)=O)[Si](C)(C)C:

1: C1-C2-C3-C4 -115°; C2-C3-C4-O5 61°; C3-C4-O5-C6 -101°; C4-O5-C6-C7 175°; C3-C4-Si9-C10 62° | 0.0
2: C1-C2-C3-C4 8°; C2-C3-C4-O5 69°; C3-C4-O5-C6 -133°; C4-O5-C6-C7 179°; C3-C4-Si9-C10 68° | 2.5
3: C1-C2-C3-C4 125°; C2-C3-C4-O5 175°; C3-C4-O5-C6 -140°; C4-O5-C6-C7 -179°; C3-C4-Si9-C10 -39° | 3.2
4: C1-C2-C3-C4 125°; C2-C3-C4-O5 160°; C3-C4-O5-C6 73°; C4-O5-C6-C7 180°; C3-C4-Si9-C10 -151° | 4.0
5: C1-C2-C3-C4 115°; C2-C3-C4-O5 -58°; C3-C4-O5-C6 -78°; C4-O5-C6-C7 178°; C3-C4-Si9-C10 -75° | 5.7